## Conformers of N#C[C@H](C=O)COc1ccccc1, calculated (gas phase, atoms numbered as in the SMILES, hydrogens last, from a machine-learned potential, ±0.4 kJ/mol)

conformer: shape | relative energy (kJ/mol)
- 1: C2-C3-C4-O5 172°; C2-C3-C6-O7 62°; C3-C6-O7-C8 -180°; C6-O7-C8-C9 -3° | 0.0
- 2: C2-C3-C4-O5 -137°; C2-C3-C6-O7 -64°; C3-C6-O7-C8 180°; C6-O7-C8-C9 1° | 0.1
- 3: C2-C3-C4-O5 114°; C2-C3-C6-O7 179°; C3-C6-O7-C8 -180°; C6-O7-C8-C9 0° | 1.3
- 4: C2-C3-C4-O5 -115°; C2-C3-C6-O7 -164°; C3-C6-O7-C8 -174°; C6-O7-C8-C9 -3° | 2.0
- 5: C2-C3-C4-O5 -162°; C2-C3-C6-O7 -69°; C3-C6-O7-C8 -74°; C6-O7-C8-C9 -10° | 3.1